Heats of reaction (computed, isolated molecules, 298.15 K, ±0.8 kcal/mol):

reaction	type	reaction enthalpy (kcal/mol)	Gibbs energy of reaction (kcal/mol)
CC (ethane) + O=CON1CC(C(=O)O)CC1=O ⇌ CC(=O)ON1CC(C(=O)O)CC1=O + C (methane)	reverse of the exchange of groups with methane	-10.9	-10.7
CC(=O)ON1CC(C)CC1=O + O=CO (formic acid) ⇌ CC(=O)ON1CC(C(=O)O)CC1=O + C (methane)	reverse of the exchange of groups with methane	-5.7	-4.4
CNC(=O)C1CC(=O)N(OC(C)=O)C1 + O (water) ⇌ CC(=O)ON1CC(C(=O)O)CC1=O + CN (methylamine)	reverse of the condensation of the acid with methylamine	10.2	8.9
CC(=O)ON1CC(Cl)(C(=O)O)CC1=O + Cl (hydrogen chloride) ⇌ CC(=O)ON1CC(C(=O)O)CC1=O + ClCl (chlorine)	reverse of the chlorination of a saturated carbon	27.1	25.7